Proton affinities (calculated, isolated molecules, 298.15 K, ±0.02 eV)

CS(=O)(=O)CC1CO1:

| ion formed | atom | proton affinity (eV) |
| --- | --- | --- |
| CS(=O)(=[OH+])CC1CO1 | O | 8.581 |

CC(C)c1nccc(CO)n1:

| ion formed | atom | proton affinity (eV) |
| --- | --- | --- |
| CC(C)c1nccc(CO)[nH+]1 | N | 9.777 |
| CC(C)c1nc(CO)cc[nH+]1 | N | 9.690 |

COCC(=O)CCc1ccccc1:

| ion formed | atom | proton affinity (eV) |
| --- | --- | --- |
| COCC(=[OH+])CCc1ccccc1 | O | 9.066 |
| C[OH+]CC(=O)CCc1ccccc1 | O | 8.909 |

C=CC1CCN(Br)CC1:

| ion formed | atom | proton affinity (eV) |
| --- | --- | --- |
| C=CC1CC[NH+](Br)CC1 | N | 9.405 |

CC(C)(CC(C#N)=Cc1cccc(OC(F)(F)F)c1)c1nnns1:

| ion formed | atom | proton affinity (eV) |
| --- | --- | --- |
| CC(C)(CC(C#N)=Cc1cccc(OC(F)(F)F)c1)c1[nH+]nns1 | N | 9.055 |
| CC(C)(CC(C#N)=Cc1cccc(OC(F)(F)F)c1)c1n[nH+]ns1 | N | 9.020 |
| CC(C)(CC(C#N)=Cc1cccc(OC(F)(F)F)c1)c1nn[nH+]s1 | N | 8.705 |
| CC(C)(CC(C#[NH+])=Cc1cccc(OC(F)(F)F)c1)c1nnns1 | N | 8.495 |